# Enthalpies of isomers, calculated (isolated molecules, 298.15 K)

## C4H9N3O3S (±0.5 kcal/mol)

isomer: enthalpy above the lowest of these (kcal/mol)
- CSCNC(=O)NC[N+](=O)[O-]: 0.0
- NCNC(=O)[C@H](S)C[N+](=O)[O-]: 4.3
- CS[C@H](N)C(=O)NC[N+](=O)[O-]: 6.5
- CSCNC(=O)[C@H](N)[N+](=O)[O-]: 6.8

## C15H15NO (±0.3 kcal/mol)

- N#Cc1ccc(/C=C/[C@H](C=O)C2CCC2)cc1: 0.0
- N#Cc1ccc(/C=C\[C@H](C=O)C2CCC2)cc1: 2.0

## C11H13NO (±0.6 kcal/mol)

- C=Cc1cccc(NC(=O)CC)c1: 0.0
- C=CCC(=O)Nc1cccc(C)c1: 1.6
- O=C(CC1CC1)Nc1ccccc1: 10.0